Calculated proton affinities (isolated molecules, 298.15 K, ±0.5 kcal/mol)

NNC1CCCCC1:

ion formed: atom | proton affinity (kcal/mol)
- N[NH2+]C1CCCCC1: N | 223.0
- [NH3+]NC1CCCCC1: N | 215.7

O=C1CCCCC1Br:

- [OH+]=C1CCCCC1Br: O | 199.1

CC(=O)OC1=CCCS1(=O)=O:

- CC(=O)OC1=CCCS1(=O)=[OH+]: O | 203.9
- CC(=[OH+])OC1=CCCS1(=O)=O: O | 201.2